# Calculated bond lengths and angles of Nc1cccnc1C(=O)Oc1cccc2c1CCCC2 (gas phase, atoms numbered as in the SMILES, hydrogens last)

bond	length (Å)
N1-C2	1.365
C2:C3	1.406
C3:C4	1.375
C4:C5	1.399
C5:N6	1.321
N6:C7	1.341
C7-C8	1.483
C8=O9	1.213
C8-O10	1.342
O10-C11	1.398
C11:C12	1.380
C12:C13	1.391
C13:C14	1.386
C14:C15	1.397
C15:C16	1.399
C16-C17	1.507
C17-C18	1.522
C18-C19	1.522
C19-C20	1.522
C7:C2	1.411
C16:C11	1.394
C20-C15	1.510
N1-H21	1.002
N1-H22	1.007
C3-H23	1.082
C4-H24	1.080
C5-H25	1.082
C12-H26	1.080
C13-H27	1.080
C14-H28	1.083
C17-H29	1.091
C17-H30	1.094
C18-H31	1.090
C18-H32	1.093
C19-H33	1.090
C19-H34	1.093
C20-H35	1.091
C20-H36	1.094

angle	value (degrees)
N1-C2-C3	120.0
N1-C2-C7	123.5
C3-C2-C7	116.5
C2-C3-C4	119.9
C3-C4-C5	119.0
C4-C5-N6	122.4
C5-N6-C7	119.0
N6-C7-C8	117.0
N6-C7-C2	123.1
C8-C7-C2	119.9
C7-C8-O9	124.1
C7-C8-O10	112.9
O9-C8-O10	123.0
C8-O10-C11	116.1